# Geometry, computed (isolated molecules, Å, at the energy minimum)

## CN(C)C[C@@](N)(O)[SiH3], C4H14N2OSi

Rotational constants (GHz): 2.438, 1.167, 0.956

22
CN(C)C[C@@](N)(O)[SiH3]
C -2.22 -0.60 -1.11
N -0.81 -0.55 -0.73
C 0.01 -0.56 -1.93
C -0.53 0.61 0.11
C 0.51 0.30 1.19
N 0.48 1.39 2.13
O 0.11 -0.93 1.83
Si 2.32 0.12 0.63
H -2.52 0.27 -1.70
H -2.84 -0.65 -0.21
H -2.40 -1.50 -1.70
H 1.07 -0.55 -1.67
H -0.18 -1.47 -2.49
H -0.19 0.30 -2.57
H -0.22 1.49 -0.47
H -1.45 0.87 0.64
H 1.12 1.22 2.90
H -0.44 1.49 2.52
H -0.24 -1.47 1.11
H 2.70 1.18 -0.33
H 2.55 -1.20 0.01
H 3.15 0.24 1.85

## COC(=O)[C@@](N)(O)CC(F)(F)F, C5H8F3NO3

Rotational constants (GHz): 1.732, 0.540, 0.491

20
COC(=O)[C@@](N)(O)CC(F)(F)F
C -2.64 1.76 -0.07
O -1.40 1.08 0.22
C -1.00 0.25 -0.72
O -1.57 0.06 -1.77
C 0.27 -0.54 -0.37
N -0.23 -1.79 0.16
O 1.04 -0.65 -1.55
C 1.11 0.20 0.67
C 2.46 -0.40 0.98
F 3.33 -0.32 -0.03
F 2.38 -1.70 1.33
F 3.00 0.24 2.02
H -2.54 2.35 -0.97
H -3.44 1.03 -0.19
H -2.83 2.39 0.79
H 0.54 -2.40 0.40
H -0.78 -2.25 -0.55
H 0.41 -0.77 -2.27
H 0.56 0.25 1.60
H 1.30 1.21 0.32

## COC(=O)[C@@](N)(O)CCC(=O)O, C6H11NO5

Rotational constants (GHz): 1.351, 0.563, 0.460

23
COC(=O)[C@@](N)(O)CCC(=O)O
C 1.11 -1.98 -2.25
O 0.30 -1.09 -1.47
C -0.01 -1.54 -0.26
O 0.36 -2.60 0.20
C -0.94 -0.60 0.52
N -2.27 -0.88 0.04
O -0.76 -0.89 1.90
C -0.63 0.87 0.31
C 0.79 1.23 0.74
C 1.08 2.70 0.56
O 1.96 3.17 -0.11
O 0.21 3.47 1.25
H 1.27 -1.47 -3.19
H 0.58 -2.92 -2.41
H 2.05 -2.18 -1.74
H -2.53 -1.83 0.27
H -2.92 -0.26 0.50
H -0.44 -1.80 1.95
H -0.78 1.11 -0.74
H -1.34 1.44 0.90
H 0.92 0.99 1.79
H 1.53 0.69 0.16
H 0.47 4.38 1.08